**Computed tautomers (isolated molecules, 298.15 K, ±1.5 to 3 kJ/mol)**

tautomer A: tautomer B | ΔH (A to B) (kJ/mol) | ΔG (A to B) (kJ/mol)
NNc1onnc1O: NN=c1o[nH][nH]c1=O | 36.1 | 35.2
NNc1onnc1O: NN=c1o[nH]nc1O | 19.4 | 19.8
NNc1onnc1O: N=NC1=C(O)NNO1 | 140.9 | 143.0
NNc1onnc1O: N=NC1ONN=C1O | 92.6 | 93.1
NNc1sc2c([N+](=O)[O-])cc(S(N)(=O)=O)nc2c1Cl: NN=c1sc2c([N+](=O)[O-])cc(S(N)(=O)=O)[nH]c-2c1Cl | 36.4 | 35.3
NNc1sc2c([N+](=O)[O-])cc(S(N)(=O)=O)nc2c1Cl: NN=C1Sc2c([N+](=O)[O-])cc(S(N)(=O)=O)nc2C1Cl | 16.0 | 15.2
NS(=O)(=O)C(C=NO)Oc1ccccc1: NS(=O)(=O)C(CN=O)Oc1ccccc1 | 52.5 | 53.6
NS(=O)(=O)C(O)(O)c1nc(S)nc(CCS)n1: NS(=O)(=O)C(O)(O)C1=NC(=CCS)NC(=S)N1 | 19.6 | 20.3
NS(=O)(=O)C(O)(O)c1nc(S)nc(CCS)n1: NS(=O)(=O)C(O)(O)C1=NC(=CCS)NC(S)=N1 | 66.8 | 64.9
NS(=O)(=O)C(O)(O)c1nc(S)nc(CCS)n1: NS(=O)(=O)C(O)(O)C1=NC(=S)NC(=CCS)N1 | 51.7 | 51.5
NS(=O)(=O)C(O)(O)c1nc(S)nc(CCS)n1: NS(=O)(=O)C(O)(O)c1nc(=S)nc(CCS)[nH]1 | 33.5 | 35.8
NS(=O)(=O)C(O)Oc1nonc1C=NO: NS(=O)(=O)C(O)OC1=NONC1=C=NO | 203.2 | 197.2
NS(=O)(=O)C(O)Oc1nonc1C=NO: NS(=O)(=O)C(O)Oc1nonc1CN=O | 64.7 | 62.0
NS(=O)(=O)C1(OC(=O)C2CCN2)CCCCC1: NS(=O)(=O)C1(OC(O)=C2CCN2)CCCCC1 | 90.2 | 89.6